# Bonds broken and formed (calculated, gas phase, 298.15 K, bond dissociation enthalpies in kJ/mol, machine-learned potential, ±2 kJ/mol)

C#Cc1cnc(C(=O)O)cn1 + chlorine (ClCl) -> hydrogen chloride (Cl) + C#Cc1ncc(C(=O)O)nc1Cl
Broken: H-C in C#Cc1cnc(C(=O)O)cn1 459.5, Cl-Cl in chlorine (ClCl) 242.0
Formed: H-Cl in hydrogen chloride (Cl) 431.1, C-Cl in C#Cc1ncc(C(=O)O)nc1Cl 387.8
ΔH = 701.5 - 818.9 = -117.4 kJ/mol